**Bond lengths and angles, computed (gas phase, atoms numbered as in the SMILES, hydrogens last)**

CC(C)(C)[C@H]1CCC[C@@H]1CSc1ccccc1/N=C\c1ccco1

bond: length (Å)
- C1-C2: 1.529
- C2-C3: 1.529
- C2-C4: 1.529
- C2-C5: 1.542
- C5-C6: 1.541
- C6-C7: 1.525
- C7-C8: 1.526
- C8-C9: 1.536
- C9-C10: 1.525
- C10-S11: 1.817
- S11-C12: 1.768
- C12:C13: 1.396
- C13:C14: 1.390
- C14:C15: 1.391
- C15:C16: 1.389
- C16:C17: 1.395
- C17-N18: 1.408
- N18=C19: 1.277
- C19-C20: 1.451
- C20:C21: 1.368
- C21:C22: 1.424
- C22:C23: 1.358
- C23:O24: 1.350
- C9-C5: 1.557
- C17:C12: 1.405
- O24:C20: 1.370
- C1-H25: 1.092
- C1-H26: 1.091
- C1-H27: 1.091
- C3-H28: 1.090
- C3-H29: 1.092
- C3-H30: 1.091
- C4-H31: 1.090
- C4-H32: 1.090
- C4-H33: 1.091
- C5-H34: 1.097
- C6-H35: 1.089
- C6-H36: 1.092
- C7-H37: 1.089
- C7-H38: 1.093
- C8-H39: 1.093
- C8-H40: 1.090
- C9-H41: 1.090
- C10-H42: 1.093
- C10-H43: 1.090
- C13-H44: 1.081
- C14-H45: 1.080
- C15-H46: 1.081
- C16-H47: 1.081
- C19-H48: 1.087
- C21-H49: 1.075
- C22-H50: 1.075
- C23-H51: 1.074

angle: value (degrees)
- C1-C2-C3: 108.6
- C1-C2-C4: 108.8
- C1-C2-C5: 109.3
- C3-C2-C4: 108.9
- C3-C2-C5: 108.8
- C4-C2-C5: 112.3
- C2-C5-C6: 115.5
- C2-C5-C9: 115.0
- C6-C5-C9: 105.4
- C5-C6-C7: 104.2
- C6-C7-C8: 102.3
- C7-C8-C9: 104.0
- C8-C9-C10: 112.4
- C8-C9-C5: 105.5

CC(C)(C)[C@H]1CCC[C@]2(N)CCCN[C@H]2CC1

bond: length (Å)
- C1-C2: 1.529
- C2-C3: 1.530
- C2-C4: 1.530
- C2-C5: 1.550
- C5-C6: 1.530
- C6-C7: 1.529
- C7-C8: 1.531
- C8-C9: 1.548
- C9-N10: 1.462
- C9-C11: 1.551
- C11-C12: 1.519
- C12-C13: 1.513
- C13-N14: 1.453
- N14-C15: 1.470
- C15-C16: 1.536
- C16-C17: 1.525
- C17-C5: 1.538
- C15-C9: 1.548
- C1-H18: 1.090
- C1-H19: 1.090
- C1-H20: 1.091
- C3-H21: 1.092
- C3-H22: 1.091
- C3-H23: 1.090
- C4-H24: 1.091
- C4-H25: 1.089
- C4-H26: 1.092
- C5-H27: 1.095
- C6-H28: 1.092
- C6-H29: 1.094
- C7-H30: 1.092
- C7-H31: 1.089
- C8-H32: 1.094
- C8-H33: 1.094
- N10-H34: 1.013
- N10-H35: 1.014
- C11-H36: 1.096
- C11-H37: 1.093
- C12-H38: 1.091
- C12-H39: 1.092
- C13-H40: 1.090
- C13-H41: 1.102
- N14-H42: 1.011
- C15-H43: 1.102
- C16-H44: 1.096
- C16-H45: 1.091
- C17-H46: 1.088
- C17-H47: 1.091

angle: value (degrees)
- C1-C2-C3: 109.1
- C1-C2-C4: 108.6
- C1-C2-C5: 112.5
- C3-C2-C4: 107.7
- C3-C2-C5: 108.9
- C4-C2-C5: 110.0
- C2-C5-C6: 113.8
- C2-C5-C17: 113.7
- C6-C5-C17: 109.8
- C5-C6-C7: 113.9
- C6-C7-C8: 114.9
- C7-C8-C9: 120.5
- C8-C9-N10: 110.0
- C8-C9-C11: 103.2

CC(C)(C)[C@H]1CCC[C@@]2(N)CCCN[C@H]2CC1

bond: length (Å)
- C1-C2: 1.529
- C2-C3: 1.532
- C2-C4: 1.532
- C2-C5: 1.560
- C5-C6: 1.531
- C6-C7: 1.536
- C7-C8: 1.534
- C8-C9: 1.536
- C9-N10: 1.471
- C9-C11: 1.536
- C11-C12: 1.525
- C12-C13: 1.519
- C13-N14: 1.461
- N14-C15: 1.473
- C15-C16: 1.543
- C16-C17: 1.535
- C17-C5: 1.531
- C15-C9: 1.553
- C1-H18: 1.090
- C1-H19: 1.091
- C1-H20: 1.090
- C3-H21: 1.092
- C3-H22: 1.091
- C3-H23: 1.088
- C4-H24: 1.091
- C4-H25: 1.092
- C4-H26: 1.088
- C5-H27: 1.095
- C6-H28: 1.094
- C6-H29: 1.090
- C7-H30: 1.087
- C7-H31: 1.091
- C8-H32: 1.095
- C8-H33: 1.092
- N10-H34: 1.014
- N10-H35: 1.014
- C11-H36: 1.091
- C11-H37: 1.093
- C12-H38: 1.091
- C12-H39: 1.091
- C13-H40: 1.100
- C13-H41: 1.090
- N14-H42: 1.011
- C15-H43: 1.095
- C16-H44: 1.094
- C16-H45: 1.087
- C17-H46: 1.091
- C17-H47: 1.093

angle: value (degrees)
- C1-C2-C3: 108.8
- C1-C2-C4: 108.5
- C1-C2-C5: 112.3
- C3-C2-C4: 106.8
- C3-C2-C5: 109.8
- C4-C2-C5: 110.5
- C2-C5-C6: 112.7
- C2-C5-C17: 111.6
- C6-C5-C17: 112.6
- C5-C6-C7: 116.7
- C6-C7-C8: 114.3
- C7-C8-C9: 119.2
- C8-C9-N10: 105.1
- C8-C9-C11: 109.5

CC(C)(C)[C@H]1CCC[C@H]2[C@H](CSc3ccccc3)CO[C@H]21

bond: length (Å)
- C1-C2: 1.530
- C2-C3: 1.531
- C2-C4: 1.529
- C2-C5: 1.553
- C5-C6: 1.529
- C6-C7: 1.524
- C7-C8: 1.521
- C8-C9: 1.526
- C9-C10: 1.534
- C10-C11: 1.523
- C11-S12: 1.815
- S12-C13: 1.771
- C13:C14: 1.394
- C14:C15: 1.392
- C15:C16: 1.390
- C16:C17: 1.392
- C17:C18: 1.389
- C10-C19: 1.549
- C19-O20: 1.424
- O20-C21: 1.426
- C21-C5: 1.524
- C21-C9: 1.529
- C18:C13: 1.396
- C1-H22: 1.090
- C1-H23: 1.088
- C1-H24: 1.092
- C3-H25: 1.092
- C3-H26: 1.090
- C3-H27: 1.091
- C4-H28: 1.092
- C4-H29: 1.091
- C4-H30: 1.090
- C5-H31: 1.099
- C6-H32: 1.092
- C6-H33: 1.090
- C7-H34: 1.095
- C7-H35: 1.091
- C8-H36: 1.092
- C8-H37: 1.094
- C9-H38: 1.092
- C10-H39: 1.091
- C11-H40: 1.092
- C11-H41: 1.091
- C14-H42: 1.081
- C15-H43: 1.081
- C16-H44: 1.081
- C17-H45: 1.081
- C18-H46: 1.082
- C19-H47: 1.088
- C19-H48: 1.096
- C21-H49: 1.098

angle: value (degrees)
- C1-C2-C3: 108.7
- C1-C2-C4: 108.6
- C1-C2-C5: 112.5
- C3-C2-C4: 107.8
- C3-C2-C5: 108.6
- C4-C2-C5: 110.5
- C2-C5-C6: 113.9
- C2-C5-C21: 114.9
- C6-C5-C21: 110.5
- C5-C6-C7: 111.0
- C6-C7-C8: 109.8
- C7-C8-C9: 111.9
- C8-C9-C10: 111.1
- C8-C9-C21: 112.1

CC(C)(C)[C@H]1CCC[C@H]2CC[C@@H](O)[C@H]21

bond: length (Å)
- C1-C2: 1.529
- C2-C3: 1.532
- C2-C4: 1.530
- C2-C5: 1.552
- C5-C6: 1.531
- C6-C7: 1.525
- C7-C8: 1.521
- C8-C9: 1.528
- C9-C10: 1.546
- C10-C11: 1.542
- C11-C12: 1.527
- C12-O13: 1.428
- C12-C14: 1.528
- C14-C5: 1.539
- C14-C9: 1.546
- C1-H15: 1.090
- C1-H16: 1.092
- C1-H17: 1.088
- C3-H18: 1.089
- C3-H19: 1.091
- C3-H20: 1.092
- C4-H21: 1.091
- C4-H22: 1.089
- C4-H23: 1.092
- C5-H24: 1.100
- C6-H25: 1.091
- C6-H26: 1.090
- C7-H27: 1.095
- C7-H28: 1.091
- C8-H29: 1.093
- C8-H30: 1.091
- C9-H31: 1.093
- C10-H32: 1.089
- C10-H33: 1.090
- C11-H34: 1.091
- C11-H35: 1.091
- C12-H36: 1.093
- O13-H37: 0.959
- C14-H38: 1.095

angle: value (degrees)
- C1-C2-C3: 108.0
- C1-C2-C4: 109.4
- C1-C2-C5: 113.0
- C3-C2-C4: 107.1
- C3-C2-C5: 108.8
- C4-C2-C5: 110.4
- C2-C5-C6: 114.0
- C2-C5-C14: 116.0
- C6-C5-C14: 111.5
- C5-C6-C7: 110.6
- C6-C7-C8: 110.4
- C7-C8-C9: 112.1
- C8-C9-C10: 111.7
- C8-C9-C14: 113.4